## Calculated geometry and vibrations (gas phase, Å, at the energy minimum)

### CC(=O)O/N=C\C=C\[S@](C)=O, C6H9NO3S

20
CC(=O)O/N=C\C=C\[S@](C)=O
H -1.254 -3.477 3.196
C -0.731 0.214 0.522
O 0.775 1.286 -1.395
O 1.826 3.026 -2.422
C 1.933 0.807 -3.362
S -1.939 -1.976 1.519
H -1.837 0.336 2.350
H 1.042 0.339 -3.775
C -0.363 1.619 0.462
H 2.522 1.257 -4.152
O -1.217 -2.624 0.404
H -0.411 -0.460 -0.261
H -0.715 2.287 1.239
H 2.509 0.034 -2.857
H -0.016 -2.221 2.897
H -1.482 -1.839 3.865
C -1.457 -0.269 1.535
C -1.077 -2.417 3.036
N 0.354 2.209 -0.422
C 1.540 1.871 -2.381

Frequencies (harmonic, cm-1): 17, 34, 57, 61, 102, 157, 162, 179, 224, 253, 298, 319, 379, 417, 485, 544, 591, 628, 661, 692, 770, 814, 916, 929, 952, 968, 977, 1001, 1021, 1068, 1119, 1145, 1205, 1229, 1301, 1331, 1344, 1406, 1454, 1473, 1481, 1487, 1622, 1675, 1856, 3045, 3068, 3143, 3153, 3162, 3169, 3174, 3185, 3208
Zero-point energy: 93.1 kcal/mol
Entropy at 298.15 K (vibrations below 60 cm^-1 counted as 60): 478.2 J/(mol K)
Rotational constants (GHz): 2.333, 0.349, 0.316

### O=C/C=C/[C@H](F)C=O, C5H5FO2

13
O=C/C=C/[C@H](F)C=O
C 0.048 1.026 -0.815
C 0.745 1.215 -2.096
H 0.244 -1.071 -0.875
C -0.129 -0.207 -0.335
C -0.809 -0.519 0.955
H 1.101 0.288 -2.579
O 0.544 -2.381 1.593
H 0.404 -0.759 2.802
O 0.929 2.296 -2.607
C 0.131 -1.287 1.873
F -1.207 0.630 1.601
H -1.692 -1.137 0.781
H -0.309 1.905 -0.297

Frequencies (harmonic, cm-1): 64, 68, 137, 154, 193, 276, 312, 435, 523, 546, 668, 814, 898, 1005, 1015, 1027, 1073, 1136, 1167, 1249, 1286, 1313, 1340, 1399, 1419, 1695, 1757, 1792, 2931, 2970, 3056, 3167, 3210
Zero-point energy: 57.3 kcal/mol
Entropy at 298.15 K (vibrations below 60 cm^-1 counted as 60): 382.9 J/(mol K)
Rotational constants (GHz): 4.342, 0.949, 0.811

### O=C/C=C\[C@H](F)C=O, C5H5FO2

13
O=C/C=C\[C@H](F)C=O
C 1.708 0.048 -0.790
H 1.358 -0.944 -1.111
O 2.617 0.626 -1.321
C -1.361 -1.383 0.426
O -0.299 -1.936 0.626
H -2.307 -1.916 0.609
C -0.486 0.891 -0.032
H -0.662 1.908 -0.362
H 0.979 -0.076 1.212
C 0.927 0.632 0.384
F 1.493 1.822 0.769
H -2.476 0.323 -0.365
C -1.492 0.005 -0.046

Frequencies (harmonic, cm-1): 81, 94, 136, 168, 236, 283, 376, 433, 458, 703, 751, 803, 859, 950, 996, 1022, 1025, 1082, 1142, 1231, 1279, 1329, 1396, 1418, 1442, 1659, 1743, 1796, 2973, 2992, 3079, 3177, 3195
Zero-point energy: 57.6 kcal/mol
Entropy at 298.15 K (vibrations below 60 cm^-1 counted as 60): 372.4 J/(mol K)
Rotational constants (GHz): 3.490, 1.370, 1.167

### C1CC[C@H]2OCO[C@@H]2CC1, C8H14O2

24
C1CC[C@H]2OCO[C@@H]2CC1
H 1.494 -1.767 -0.098
H 1.187 0.039 2.306
H 2.287 0.177 0.949
H -0.352 -2.062 -1.494
H 1.396 -2.178 1.592
C -1.204 -0.120 -1.144
H -1.483 -0.036 -2.195
H -0.635 -2.953 0.812
C -1.035 -1.593 -0.779
C 0.347 0.932 0.569
H -1.132 -1.378 1.378
O 0.953 2.220 0.567
H 0.906 0.254 -1.409
H -0.730 3.303 0.085
H -0.608 0.996 1.107
H -2.018 0.323 -0.563
C 0.042 0.705 -0.908
C 0.196 2.931 -0.371
H -1.999 -2.087 -0.910
C -0.513 -1.884 0.631
C 0.967 -1.529 0.829
C 1.263 -0.077 1.224
O -0.124 2.032 -1.416
H 0.793 3.752 -0.760

Frequencies (harmonic, cm-1): 80, 117, 191, 208, 276, 304, 360, 373, 449, 488, 521, 643, 742, 768, 809, 846, 867, 920, 952, 997, 1028, 1036, 1044, 1058, 1067, 1118, 1134, 1151, 1170, 1199, 1210, 1222, 1234, 1257, 1288, 1299, 1333, 1350, 1357, 1378, 1390, 1392, 1397, 1408, 1428, 1438, 1489, 1495, 1500, 1504, 1513, 1553, 2974, 2984, 3012, 3021, 3026, 3033, 3034, 3050, 3072, 3075, 3081, 3090, 3100, 3120
Zero-point energy: 135.8 kcal/mol
Entropy at 298.15 K (vibrations below 60 cm^-1 counted as 60): 383.0 J/(mol K)
Rotational constants (GHz): 2.314, 1.150, 0.838